**Isomers, computed (isolated molecules, 298.15 K, from a machine-learned potential, ±0.3 kcal/mol)**

C14H19NOS

| isomer | ΔH relative to the lowest isomer listed (kcal/mol) |
| --- | --- |
| C=C[C@H](S/C=C\c1ccc(OC)cc1)N(C)C | 0.3 |
| C=C[C@H](S/C=C/c1ccc(OC)cc1)N(C)C | 0.0 |

C7H15BrN2O2

| isomer | ΔH relative to the lowest isomer listed (kcal/mol) |
| --- | --- |
| CCO[C@]1(NC)N[C@@H](Br)CCO1 | 3.3 |
| CCO[C@]1(NC)N[C@H](Br)CCO1 | 0.0 |

C6H13FOSi

| isomer | ΔH relative to the lowest isomer listed (kcal/mol) |
| --- | --- |
| FCCO[SiH2]C1CCC1 | 36.0 |
| C[Si](C)(C)C[C@H](F)C=O | 15.6 |
| C[Si](C)(C)O/C=C/CF | 0.0 |

C10H17F2N3O2

| isomer | ΔH relative to the lowest isomer listed (kcal/mol) |
| --- | --- |
| CC(=O)[C@H]1CCN[C@H]2[C@@H]1NC[C@@]2(NO)C(F)F | 4.4 |
| CC(=O)[C@H]1CCN[C@H]2[C@@H]1NC[C@]2(NO)C(F)F | 4.3 |
| CC(=O)[C@H]1CCN[C@@H]2[C@H]1NC[C@]2(NO)C(F)F | 4.0 |
| CC(=O)[C@H]1CCN[C@@H]2[C@H]1NC[C@@]2(NO)C(F)F | 0.0 |